Computed proton affinities (isolated molecules, 298.15 K, machine-learned potential, ±2 kJ/mol)

**CS(=O)(=O)Cc1ccc(N)cc1**

{"ion_formed": "CS(=O)(=O)Cc1ccc([NH3+])cc1", "atom": "N", "proton_affinity_kj_per_mol": 875.4}
{"ion_formed": "CS(=O)(=[OH+])Cc1ccc(N)cc1", "atom": "O", "proton_affinity_kj_per_mol": 848.7}

**CS(=O)(=O)Cc1ccc([N+](=O)[O-])cc1**

{"ion_formed": "CS(=O)(=[OH+])Cc1ccc([N+](=O)[O-])cc1", "atom": "O", "proton_affinity_kj_per_mol": 795.6}

**CS(=O)(=O)Cc1ccco1**

{"ion_formed": "CS(=O)(=[OH+])Cc1ccco1", "atom": "O", "proton_affinity_kj_per_mol": 823.8}